Deprotonation enthalpy by substituent (calculated, gas phase, 298.15 K, from a machine-learned potential, ±0.03 eV):

substituent: molecule, product, deprotonation enthalpy (eV)
- phenyl: O=C1CC(c2ccccc2)CN1C(F)(F)F, O=C1[CH-]C(c2ccccc2)CN1C(F)(F)F, 15.413
- acetoxy: CC(=O)OC1CC(=O)N(C(F)(F)F)C1, CC(=O)OC1[CH-]C(=O)N(C(F)(F)F)C1, 15.091
- hydroxy: O=C1CC(O)CN1C(F)(F)F, O=C1[CH-]C(O)CN1C(F)(F)F, 15.153
- benzyl: O=C1CC(Cc2ccccc2)CN1C(F)(F)F, O=C1[CH-]C(Cc2ccccc2)CN1C(F)(F)F, 15.486
- cyclopropyl: O=C1CC(C2CC2)CN1C(F)(F)F, O=C1[CH-]C(C2CC2)CN1C(F)(F)F, 15.571
- carboxy: O=C(O)C1CC(=O)N(C(F)(F)F)C1, O=C(O)C1[CH-]C(=O)N(C(F)(F)F)C1, 15.304
- tert-butyl: CC(C)(C)C1CC(=O)N(C(F)(F)F)C1, CC(C)(C)C1[CH-]C(=O)N(C(F)(F)F)C1, 15.509
- aminomethyl: NCC1CC(=O)N(C(F)(F)F)C1, NCC1[CH-]C(=O)N(C(F)(F)F)C1, 15.447
- methyl: CC1CC(=O)N(C(F)(F)F)C1, CC1[CH-]C(=O)N(C(F)(F)F)C1, 15.605
- vinyl: C=CC1CC(=O)N(C(F)(F)F)C1, C=CC1[CH-]C(=O)N(C(F)(F)F)C1, 15.484
- hydroxymethyl: O=C1CC(CO)CN1C(F)(F)F, O=C1[CH-]C(CO)CN1C(F)(F)F, 15.414
- methoxycarbonyl: COC(=O)C1CC(=O)N(C(F)(F)F)C1, COC(=O)C1[CH-]C(=O)N(C(F)(F)F)C1, 15.367
- ethyl: CCC1CC(=O)N(C(F)(F)F)C1, CCC1[CH-]C(=O)N(C(F)(F)F)C1, 15.586
- isopropyl: CC(C)C1CC(=O)N(C(F)(F)F)C1, CC(C)C1[CH-]C(=O)N(C(F)(F)F)C1, 15.580
- fluoro: O=C1CC(F)CN1C(F)(F)F, O=C1[CH-]C(F)CN1C(F)(F)F, 15.047
- dimethylamino: CN(C)C1CC(=O)N(C(F)(F)F)C1, CN(C)C1[CH-]C(=O)N(C(F)(F)F)C1, 15.422
- acetyl: CC(=O)C1CC(=O)N(C(F)(F)F)C1, CC(=O)C1[CH-]C(=O)N(C(F)(F)F)C1, 15.197
- cyano: N#CC1CC(=O)N(C(F)(F)F)C1, N#CC1[CH-]C(=O)N(C(F)(F)F)C1, 15.024
- formyl: O=CC1CC(=O)N(C(F)(F)F)C1, O=CC1[CH-]C(=O)N(C(F)(F)F)C1, 15.097
- nitro: O=C1CC([N+](=O)[O-])CN1C(F)(F)F, O=C1[CH-]C([N+](=O)[O-])CN1C(F)(F)F, 14.754
- ethynyl: C#CC1CC(=O)N(C(F)(F)F)C1, C#CC1[CH-]C(=O)N(C(F)(F)F)C1, 15.418
- amino: NC1CC(=O)N(C(F)(F)F)C1, NC1[CH-]C(=O)N(C(F)(F)F)C1, 15.424
- methoxy: COC1CC(=O)N(C(F)(F)F)C1, COC1[CH-]C(=O)N(C(F)(F)F)C1, 15.247
- carbamoyl: NC(=O)C1CC(=O)N(C(F)(F)F)C1, NC(=O)C1[CH-]C(=O)N(C(F)(F)F)C1, 15.131
- mercapto: O=C1CC(S)CN1C(F)(F)F, O=C1[CH-]C(S)CN1C(F)(F)F, 15.165
- methylsulfonyl: CS(=O)(=O)C1CC(=O)N(C(F)(F)F)C1, CS(=O)(=O)C1[CH-]C(=O)N(C(F)(F)F)C1, 14.725
- methylthio: CSC1CC(=O)N(C(F)(F)F)C1, CSC1[CH-]C(=O)N(C(F)(F)F)C1, 15.168
- trifluoromethyl: O=C1CC(C(F)(F)F)CN1C(F)(F)F, O=C1[CH-]C(C(F)(F)F)CN1C(F)(F)F, 15.152
- acetamido: CC(=O)NC1CC(=O)N(C(F)(F)F)C1, CC(=O)NC1[CH-]C(=O)N(C(F)(F)F)C1, 15.124
- H: O=C1CCCN1C(F)(F)F, O=C1[CH-]CCN1C(F)(F)F, 15.658